Computed proton affinities (isolated molecules, 298.15 K, machine-learned potential, ±2 kJ/mol)

CC(=O)c1cccc(OCC=O)c1:

| ion formed | atom | proton affinity (kJ/mol) |
| --- | --- | --- |
| CC(=[OH+])c1cccc(OCC=O)c1 | O | 860.4 |
| CC(=O)c1cccc(OCC=[OH+])c1 | O | 798.2 |
| CC(=O)c1cccc([OH+]CC=O)c1 | O | 794.6 |

CC(=O)c1cccc(OCCO)c1:

| ion formed | atom | proton affinity (kJ/mol) |
| --- | --- | --- |
| CC(=[OH+])c1cccc(OCCO)c1 | O | 864.0 |
| CC(=O)c1cccc([OH+]CCO)c1 | O | 816.0 |

CC(=O)c1cccc(OCCl)c1:

| ion formed | atom | proton affinity (kJ/mol) |
| --- | --- | --- |
| CC(=[OH+])c1cccc(OCCl)c1 | O | 856.0 |
| CC(=O)c1cccc([OH+]CCl)c1 | O | 747.0 |

CC(=O)c1cccc(OCF)c1:

| ion formed | atom | proton affinity (kJ/mol) |
| --- | --- | --- |
| CC(=[OH+])c1cccc(OCF)c1 | O | 855.7 |
| CC(=O)c1cccc([OH+]CF)c1 | O | 743.0 |

CC(=O)c1cccc(OCN)c1:

| ion formed | atom | proton affinity (kJ/mol) |
| --- | --- | --- |
| CC(=O)c1cccc(OC[NH3+])c1 | N | 888.4 |
| CC(=[OH+])c1cccc(OCN)c1 | O | 867.3 |

CC(=O)c1cccc(OCS)c1:

| ion formed | atom | proton affinity (kJ/mol) |
| --- | --- | --- |
| CC(=[OH+])c1cccc(OCS)c1 | O | 864.0 |
| CC(=O)c1cccc(OC[SH2+])c1 | S | 792.9 |
| CC(=O)c1cccc([OH+]CS)c1 | O | 784.4 |